Proton affinities, calculated (gas phase, 298.15 K, ±2 kJ/mol):

C=CN1CCCCC1:

ion formed: atom | proton affinity (kJ/mol)
C=C[NH+]1CCCCC1: N | 939.6

CCc1cnc(C=O)cn1:

CCc1c[nH+]c(C=O)cn1: N | 882.5
CCc1cnc(C=O)c[nH+]1: N | 881.2
CCc1cnc(C=[OH+])cn1: O | 831.9

O=C(O)c1cc(Cc2ccccc2)on1:

O=C(O)c1cc(Cc2ccccc2)o[nH+]1: N | 870.8
OC(=[OH+])c1cc(Cc2ccccc2)on1: O | 825.0
O=C([OH2+])c1cc(Cc2ccccc2)on1: O | 740.5

CC(=O)C1CCN(C2CC2)C1:

CC(=O)C1CC[NH+](C2CC2)C1: N | 986.8

NCc1ccc2ccc(C(=O)O)nc2c1:

NCc1ccc2ccc(C(=O)O)[nH+]c2c1: N | 953.8
[NH3+]Cc1ccc2ccc(C(=O)O)nc2c1: N | 896.1
NCc1ccc2ccc(C(O)=[OH+])nc2c1: O | 870.3

NCc1cccc(C=CCF)c1:

[NH3+]Cc1cccc(C=CCF)c1: N | 932.3

CC(=O)N1CCC(C(N)=O)CC1:

CC(=[OH+])N1CCC(C(N)=O)CC1: O | 940.2
CC(=O)N1CCC(C(N)=[OH+])CC1: O | 904.7

COOC1CCCC(Br)C1:

C[OH+]OC1CCCC(Br)C1: O | 773.3

CC(C)(C)CNC(=O)NCc1ccccc1:

CC(C)(C)CNC(=[OH+])NCc1ccccc1: O | 939.5